**Computed tautomers (gas phase, 298.15 K, from a machine-learned potential, ±1.4 kJ/mol)**

tautomer A: tautomer B; ΔH (A to B) (kJ/mol); ΔG (A to B) (kJ/mol)
NC(C=O)C(O)O: NC(CO)C(=O)O; -60.7; -60.0
N=C(CO)C(O)O: NC(CO)C(=O)O; -88.0; -83.9
NC(CO)=C(O)O: NC(CO)C(=O)O; -91.7; -89.1
NC(=CO)C(O)O: NC(CO)C(=O)O; -90.0; -86.3
N=C(Cc1ccccc1)C(O)O: NC(Cc1ccccc1)C(=O)O; -82.8; -79.6
NC(=Cc1ccccc1)C(O)O: NC(Cc1ccccc1)C(=O)O; -83.2; -81.0
NC(Cc1ccccc1)=C(O)O: NC(Cc1ccccc1)C(=O)O; -88.5; -85.2
NC(Cl)=C(O)O: NC(Cl)C(=O)O; -90.3; -91.4
N=C(Cl)C(O)O: NC(Cl)C(=O)O; -92.9; -92.1
NC(F)=C(O)O: NC(F)C(=O)O; -113.8; -113.2
N=C(F)C(O)O: NC(F)C(=O)O; -72.8; -72.3
N=C(N)C(O)O: NC(N)C(=O)O; -39.6; -38.6
NC(N)=C(O)O: NC(N)C(=O)O; -95.0; -91.6
NC(=Nc1ccc(F)cc1)C(O)O: NC(Nc1ccc(F)cc1)C(=O)O; -27.3; -27.0
N=C(Nc1ccc(F)cc1)C(O)O: NC(Nc1ccc(F)cc1)C(=O)O; -39.7; -40.1
NC(Nc1ccc(F)cc1)=C(O)O: NC(Nc1ccc(F)cc1)C(=O)O; -87.5; -85.4